**Computed reaction enthalpies from bond strengths (isolated molecules, 298.15 K, bond dissociation enthalpies in kJ/mol, from a machine-learned potential, ±2 kJ/mol)**

CC(C)CC(O)CC(=O)O + S → O=C(O)S + CC(C)CC(C)O
Broken: C-C in CC(C)CC(O)CC(=O)O 393, S-H in S 380
Formed: C-S in O=C(O)S 327, C-H in CC(C)CC(C)O 427
ΔH = 773 - 754 = 19 kJ/mol

Cc1cccc(-c2cccs2)c1 + C → Cc1cccs1 + Cc1ccccc1
Broken: C-C in Cc1cccc(-c2cccs2)c1 516, C-H in C 438
Formed: C-C in Cc1cccs1 453, C-H in Cc1ccccc1 470
ΔH = 954 - 923 = 31 kJ/mol